# Calculated reaction energies (gas phase, 298.15 K, ±0.7 kcal/mol)

reaction: type | ΔH (kcal/mol) | Gibbs energy of reaction (kcal/mol)
CC(C)c1ccc(C(=O)O)s1 + methanol (CO) -> COC(=O)c1ccc(C(C)C)s1 + water (O): esterification with methanol | -5.0 | -3.9
CC(C)c1ccc(C(=O)O)s1 + nitric acid (O[N+](=O)[O-]) -> CC(C)c1sc(C(=O)O)cc1[N+](=O)[O-] + water (O): nitration of the aromatic ring with nitric acid | -27.9 | -26.1
CC(C)c1ccc(C(=O)O)s1 + chlorine (ClCl) -> CC(C)(Cl)c1ccc(C(=O)O)s1 + hydrogen chloride (Cl): chlorination of a saturated carbon | -30.3 | -29.2
CC(C)c1ccc(C(=O)O)s1 + nitric acid (O[N+](=O)[O-]) -> CC(C)c1cc([N+](=O)[O-])c(C(=O)O)s1 + water (O): nitration of the aromatic ring with nitric acid | -23.9 | -21.8
CC(C)c1ccc(C(=O)O)s1 + chlorine (ClCl) -> CC(C)c1cc(Cl)c(C(=O)O)s1 + hydrogen chloride (Cl): chlorination of the aromatic ring | -25.5 | -24.9
CC(C)c1ccc(C(=O)O)s1 + chlorine (ClCl) -> CC(C)c1sc(C(=O)O)cc1Cl + hydrogen chloride (Cl): chlorination of the aromatic ring | -27.9 | -27.4
CC(C)c1ccc(C(=O)O)s1 + chlorine (ClCl) -> CC(CCl)c1ccc(C(=O)O)s1 + hydrogen chloride (Cl): chlorination of a saturated carbon | -28.2 | -27.7
CC(C)c1ccc(C(=O)O)s1 + methylamine (CN) -> CNC(=O)c1ccc(C(C)C)s1 + water (O): condensation of the acid with methylamine | -6.0 | -5.7
C#CCCCCN + chlorine (ClCl) -> C#CCC(Cl)CCN + hydrogen chloride (Cl): chlorination of a saturated carbon | -31.8 | -31.3
C#CCCCCN + chlorine (ClCl) -> C#CCCCC(N)Cl + hydrogen chloride (Cl): chlorination of a saturated carbon | -36.6 | -36.1
C#CCCCCN + hydrogen ([H][H]) -> C=CCCCCN: hydrogenation of the C#C bond to C=C | -39.4 | -31.2
C#CCCCCN + methane (C) -> ethylacetylene (C#CCC) + CCCN: exchange of groups with methane | 3.1 | 0.7
C#CCCCCN + methane (C) -> acetylene (C#C) + CCCCCN: exchange of groups with methane | 7.6 | 7.0
C#Cc1ccc(C)cc1Cl + chlorine (ClCl) -> C#Cc1ccc(CCl)cc1Cl + hydrogen chloride (Cl): chlorination of a saturated carbon | -26.4 | -25.4
C#Cc1ccc(C)cc1Cl + nitric acid (O[N+](=O)[O-]) -> C#Cc1ccc(C)c([N+](=O)[O-])c1Cl + water (O): nitration of the aromatic ring with nitric acid | -23.3 | -21.8
C#Cc1ccc(C)cc1Cl + chlorine (ClCl) -> C#Cc1ccc(C)c(Cl)c1Cl + hydrogen chloride (Cl): chlorination of the aromatic ring | -27.5 | -26.2
C#Cc1ccc(C)cc1Cl + methane (C) -> acetylene (C#C) + Cc1ccc(C)c(Cl)c1: exchange of groups with methane | 6.3 | 6.2
C#Cc1ccc(C)cc1Cl + hydrogen ([H][H]) -> C=Cc1ccc(C)cc1Cl: hydrogenation of the C#C bond to C=C | -41.2 | -32.3
C#Cc1ccc(C)cc1Cl + chlorine (ClCl) -> C#Cc1c(Cl)cc(C)cc1Cl + hydrogen chloride (Cl): chlorination of the aromatic ring | -27.8 | -27.2
C#Cc1ccc(C)cc1Cl + nitric acid (O[N+](=O)[O-]) -> C#Cc1cc([N+](=O)[O-])c(C)cc1Cl + water (O): nitration of the aromatic ring with nitric acid | -27.0 | -24.9